## Bond dissociation enthalpies of COCOS(=O)(=O)O, computed (gas phase, 298.15 K, ±1.9 kJ/mol)

bond: radicals formed, bond dissociation enthalpy (kJ/mol)
C-O: [CH3] + [O]COS(=O)(=O)O, 355.5
C-O: C[O] + [CH2]OS(=O)(=O)O, 391.8
C-O: [CH2]OC + [O]S(=O)(=O)O, 389.4
O-S: COC[O] + O=[S](=O)O, 350.2
O-S: COCO[S](=O)=O + [OH], 394.2
C-H: [CH2]OCOS(=O)(=O)O + [H], 415.1
C-H: CO[CH]OS(=O)(=O)O + [H], 422.8
O-H: COCOS([O])(=O)=O + [H], 463.9